Geometry and vibrations, calculated (gas phase, Å, at the energy minimum)

**O=C(Cc1ccccc1)[C@H]1CC[C@H]2CCS[C@@H]2C1, C16H20OS**

Vibrational wavenumbers, cm⁻¹: 20, 40, 55, 78, 103, 117, 134, 202, 220, 252, 287, 309, 337, 352, 379, 412, 424, 464, 475, 476, 510, 531, 561, 627, 641, 670, 698, 712, 750, 772, 799, 827, 853, 864, 867, 886, 911, 934, 946, 960, 978, 982, 992, 997, 1009, 1018, 1051, 1058, 1074, 1088, 1093, 1110, 1116, 1142, 1164, 1169, 1174, 1196, 1202, 1218, 1221, 1233, 1240, 1270, 1293, 1298, 1310, 1318, 1333, 1337, 1354, 1366, 1368, 1376, 1384, 1398, 1405, 1479, 1483, 1488, 1490, 1496, 1500, 1506, 1532, 1632, 1651, 1754, 2986, 3001, 3022, 3035, 3036, 3042, 3056, 3057, 3067, 3074, 3091, 3097, 3108, 3114, 3126, 3167, 3181, 3190, 3198, 3208
Zero-point energy: 8.906 eV
Entropy at 298.15 K (vibrations below 60 cm^-1 counted as 60): 528.0 J/(mol K)
Rotational constants (GHz): 0.673, 0.248, 0.220

38
O=C(Cc1ccccc1)[C@H]1CC[C@H]2CCS[C@@H]2C1
O 2.4208 0.0241 1.2375
C 2.0618 -0.5184 0.2144
C 1.9131 -2.0327 0.1739
C 0.5611 -2.4511 0.7089
C -0.3002 -3.2335 -0.0569
C -1.5516 -3.5982 0.4301
C -1.9551 -3.1820 1.6930
C -1.0979 -2.4058 2.4672
C 0.1521 -2.0437 1.9801
C 1.7728 0.2622 -1.0596
C 0.4354 -0.1321 -1.7108
C -0.7775 0.4147 -0.9560
C -0.6413 1.9222 -0.8210
C -1.7319 2.6676 -0.0720
C -1.2501 4.1160 0.0307
S 0.5761 4.0536 0.1885
C 0.6432 2.2547 -0.0775
C 1.8690 1.7748 -0.8341
H 2.7040 -2.4414 0.8025
H 2.0417 -2.4100 -0.8401
H 0.0083 -3.5597 -1.0423
H -2.2081 -4.2050 -0.1772
H -2.9278 -3.4613 2.0724
H -1.4023 -2.0814 3.4524
H 0.8148 -1.4337 2.5793
H 2.5715 -0.0451 -1.7462
H 0.4283 0.2781 -2.7241
H 0.3634 -1.2144 -1.8127
H -0.8474 -0.0435 0.0358
H -1.6912 0.1536 -1.4933
H -0.5610 2.3557 -1.8267
H -1.8427 2.2365 0.9258
H -2.6990 2.6121 -0.5736
H -1.4993 4.6731 -0.8705
H -1.6678 4.6362 0.8887
H 0.6214 1.7663 0.8990
H 2.7798 2.0090 -0.2852
H 1.9136 2.2828 -1.8004

**O=C(Cc1ccccc1)[C@H]1CC[C@@H]2CCS[C@H]2C1, C16H20OS**

Vibrational wavenumbers, cm⁻¹: 19, 27, 41, 68, 74, 118, 135, 162, 200, 243, 280, 297, 314, 334, 347, 411, 423, 447, 479, 485, 503, 538, 552, 617, 630, 696, 702, 721, 769, 776, 804, 842, 843, 861, 868, 894, 912, 934, 937, 970, 981, 989, 996, 1008, 1008, 1019, 1050, 1063, 1076, 1077, 1097, 1118, 1123, 1136, 1151, 1174, 1179, 1200, 1202, 1214, 1221, 1233, 1270, 1282, 1293, 1298, 1313, 1318, 1332, 1337, 1354, 1357, 1361, 1364, 1392, 1402, 1404, 1475, 1488, 1488, 1492, 1495, 1504, 1506, 1532, 1632, 1652, 1762, 2995, 3010, 3019, 3024, 3037, 3038, 3042, 3049, 3068, 3071, 3087, 3092, 3095, 3120, 3128, 3170, 3174, 3188, 3198, 3209
Zero-point energy: 8.896 eV
Entropy at 298.15 K (vibrations below 60 cm^-1 counted as 60): 537.4 J/(mol K)
Rotational constants (GHz): 0.580, 0.251, 0.201

38
O=C(Cc1ccccc1)[C@H]1CC[C@@H]2CCS[C@H]2C1
O -0.4790 2.9601 -0.9337
C -0.0224 1.8983 -1.2981
C -0.1395 1.4407 -2.7414
C -1.0048 0.2078 -2.8201
C -0.4550 -1.0525 -3.0414
C -1.2601 -2.1878 -3.0389
C -2.6264 -2.0718 -2.8140
C -3.1854 -0.8151 -2.5993
C -2.3793 0.3160 -2.6018
C 0.6480 0.9517 -0.3178
C 1.6952 1.7060 0.5088
C 2.3194 0.8321 1.5969
C 1.2232 0.2450 2.4698
C 1.6357 -0.6932 3.5905
C 0.3327 -1.2371 4.1782
S -0.8466 -1.3960 2.7831
C 0.2665 -0.5646 1.6079
C -0.4263 0.3088 0.5808
H 0.8595 1.2150 -3.1199
H -0.5623 2.2608 -3.3185
H 0.6089 -1.1474 -3.2187
H -0.8194 -3.1596 -3.2120
H -3.2523 -2.9525 -2.8069
H -4.2476 -0.7177 -2.4254
H -2.8122 1.2918 -2.4212
H 1.1372 0.1514 -0.8821
H 1.2044 2.5670 0.9668
H 2.4700 2.0981 -0.1531
H 2.8966 0.0190 1.1451
H 3.0135 1.4253 2.1951
H 0.6469 1.0694 2.9083
H 2.2314 -0.1950 4.3563
H 2.2314 -1.5107 3.1772
H 0.4599 -2.2064 4.6531
H -0.0846 -0.5434 4.9055
H 0.8402 -1.3357 1.0835
H -0.9949 1.0944 1.0836
H -1.1224 -0.2723 -0.0261

**CN(C)c1ccc(Oc2ccccc2)s1, C12H13NOS**

Vibrational wavenumbers, cm⁻¹: 25, 39, 50, 56, 127, 176, 212, 224, 257, 265, 293, 363, 368, 406, 419, 451, 508, 517, 538, 582, 617, 621, 687, 701, 721, 738, 765, 777, 836, 838, 864, 909, 944, 980, 998, 1017, 1043, 1050, 1081, 1099, 1124, 1155, 1170, 1175, 1183, 1197, 1227, 1246, 1283, 1325, 1348, 1354, 1376, 1447, 1471, 1492, 1495, 1500, 1507, 1518, 1527, 1572, 1613, 1641, 1651, 2974, 2984, 3092, 3094, 3134, 3139, 3184, 3192, 3204, 3210, 3214, 3224, 3239
Zero-point energy: 6.115 eV
Entropy at 298.15 K (vibrations below 60 cm^-1 counted as 60): 493.7 J/(mol K)
Rotational constants (GHz): 1.550, 0.252, 0.248

28
CN(C)c1ccc(Oc2ccccc2)s1
C 1.2799 3.1715 -2.0966
N 1.8770 1.8615 -1.8970
C 3.3019 1.8362 -2.1564
C 1.5040 1.2001 -0.7318
C 2.2678 0.4147 0.0897
C 1.5121 -0.1986 1.1375
C 0.2035 0.1440 1.0984
O -0.7686 -0.1870 1.9937
C -1.6817 -1.1524 1.6161
C -1.5231 -1.9543 0.4941
C -2.4909 -2.9159 0.2138
C -3.5956 -3.0760 1.0396
C -3.7354 -2.2626 2.1615
C -2.7822 -1.2980 2.4533
S -0.1595 1.2238 -0.2169
H 1.6143 3.8994 -1.3473
H 1.5513 3.5312 -3.0865
H 0.1955 3.0992 -2.0505
H 3.8791 2.3576 -1.3815
H 3.6463 0.8059 -2.2128
H 3.4880 2.3149 -3.1146
H 3.3272 0.2686 -0.0406
H 1.9235 -0.8477 1.8947
H -0.6612 -1.8335 -0.1455
H -2.3712 -3.5432 -0.6583
H -4.3396 -3.8258 0.8144
H -4.5909 -2.3776 2.8118
H -2.8715 -0.6559 3.3175

**CC[C@](O)(C#N)[S@](C)=O, C5H9NO2S**

Vibrational wavenumbers, cm⁻¹: 78, 96, 133, 159, 191, 229, 251, 271, 289, 312, 346, 406, 455, 491, 593, 610, 678, 705, 804, 864, 940, 961, 984, 1026, 1088, 1103, 1170, 1214, 1324, 1334, 1362, 1423, 1438, 1460, 1468, 1484, 1509, 1517, 2279, 3049, 3050, 3054, 3111, 3134, 3143, 3159, 3164, 3559
Zero-point energy: 3.811 eV
Entropy at 298.15 K (vibrations below 60 cm^-1 counted as 60): 417.3 J/(mol K)
Rotational constants (GHz): 1.953, 1.197, 0.927

18
CC[C@](O)(C#N)[S@](C)=O
C -0.1924 -2.3424 0.1395
C 0.4787 -0.9748 0.1316
C -0.4076 0.0953 -0.4819
O -1.5299 0.3187 0.3002
C -0.7721 -0.2633 -1.8713
N -1.0301 -0.5537 -2.9607
S 0.4287 1.7710 -0.6711
C 1.0609 1.9153 1.0002
O -0.7644 2.6614 -0.7186
H -1.1242 -2.3058 0.6993
H 0.4624 -3.0751 0.6063
H -0.4114 -2.6782 -0.8727
H 0.6996 -0.6659 1.1520
H 1.4166 -1.0109 -0.4264
H -1.8636 1.1999 0.0414
H 0.2721 1.6636 1.7053
H 1.9371 1.2834 1.1250
H 1.3395 2.9614 1.1021

**CC[C@](O)(C#N)[S@@](C)=O, C5H9NO2S**

Vibrational wavenumbers, cm⁻¹: 75, 103, 136, 153, 185, 220, 232, 276, 296, 302, 370, 407, 455, 488, 575, 616, 683, 708, 803, 850, 950, 967, 985, 1034, 1079, 1109, 1173, 1208, 1313, 1337, 1368, 1421, 1442, 1458, 1467, 1487, 1508, 1517, 2286, 3044, 3051, 3052, 3094, 3129, 3142, 3162, 3164, 3524
Zero-point energy: 3.807 eV
Entropy at 298.15 K (vibrations below 60 cm^-1 counted as 60): 417.9 J/(mol K)
Rotational constants (GHz): 1.933, 1.236, 0.923

18
CC[C@](O)(C#N)[S@@](C)=O
C 0.5319 0.9844 -2.3254
C -0.4988 0.6841 -1.2478
C 0.1241 -0.0023 -0.0350
O 1.1059 0.7593 0.5851
C 0.6520 -1.3245 -0.3759
N 0.9990 -2.3922 -0.6541
S -1.2511 -0.1856 1.2431
C -0.4148 -1.3161 2.3521
O -1.1666 1.1577 1.8871
H 1.3341 1.6017 -1.9279
H 0.9670 0.0652 -2.7160
H 0.0655 1.5155 -3.1523
H -0.9579 1.6052 -0.8835
H -1.2952 0.0472 -1.6367
H 0.6133 1.3719 1.1684
H -0.3803 -2.3061 1.9033
H 0.5836 -0.9349 2.5551
H -1.0117 -1.3304 3.2607